Conformers, computed (gas phase, atoms numbered as in the SMILES, hydrogens last, ±0.1 kcal/mol):

CCC(=O)/C=C/[C@H](O)c1cccs1

conformer	shape	relative energy (kcal/mol)
1	C1-C2-C3-O4 -1°; C2-C3-C5-C6 -178°; C5-C6-C7-O8 4°; C6-C7-O8-H22 -168°; C6-C7-C9-C10 -125°	0.00
2	C1-C2-C3-O4 0°; C2-C3-C5-C6 178°; C5-C6-C7-O8 5°; C6-C7-O8-H22 -165°; C6-C7-C9-C10 37°	0.61
3	C1-C2-C3-O4 2°; C2-C3-C5-C6 -1°; C5-C6-C7-O8 -128°; C6-C7-O8-H22 -169°; C6-C7-C9-C10 -110°	0.71
4	C1-C2-C3-O4 -108°; C2-C3-C5-C6 -172°; C5-C6-C7-O8 5°; C6-C7-O8-H22 -169°; C6-C7-C9-C10 -120°	1.05
5	C1-C2-C3-O4 -96°; C2-C3-C5-C6 1°; C5-C6-C7-O8 3°; C6-C7-O8-H22 -169°; C6-C7-C9-C10 -123°	1.44

CCC(=O)/C=C\[C@H](O)c1cccs1

conformer	shape	relative energy (kcal/mol)
1	C1-C2-C3-O4 -1°; C2-C3-C5-C6 -160°; C5-C6-C7-O8 -73°; C6-C7-O8-H22 71°; C6-C7-C9-C10 121°; hydrogen bond O8-H···O4 1.97 Å	0.00
2	C1-C2-C3-O4 1°; C2-C3-C5-C6 172°; C5-C6-C7-O8 -149°; C6-C7-O8-H22 -174°; C6-C7-C9-C10 -102°	0.13
3	C1-C2-C3-O4 0°; C2-C3-C5-C6 160°; C5-C6-C7-O8 55°; C6-C7-O8-H22 -57°; C6-C7-C9-C10 126°; hydrogen bond O8-H···O4 1.79 Å	0.91

CC[C@H](O)/C=C/C(=O)C(C)=O

conformer	shape	relative energy (kcal/mol)
1	C1-C2-C3-O4 -61°; C2-C3-O4-H18 180°; C2-C3-C5-C6 -118°; C5-C6-C7-O8 0°; C6-C7-C9-C10 179°	0.00
2	C1-C2-C3-O4 -175°; C2-C3-O4-H18 -179°; C2-C3-C5-C6 -119°; C5-C6-C7-O8 -1°; C6-C7-C9-C10 180°	0.03
3	C1-C2-C3-O4 -172°; C2-C3-O4-H18 -57°; C2-C3-C5-C6 124°; C5-C6-C7-O8 0°; C6-C7-C9-C10 174°	0.62
4	C1-C2-C3-O4 -175°; C2-C3-O4-H18 50°; C2-C3-C5-C6 -107°; C5-C6-C7-O8 -3°; C6-C7-C9-C10 -178°	1.08
5	C1-C2-C3-O4 -59°; C2-C3-O4-H18 -68°; C2-C3-C5-C6 0°; C5-C6-C7-O8 2°; C6-C7-C9-C10 -178°	1.16

CC[C@H](O)/C=C\C(=O)C(C)=O

conformer	shape	relative energy (kcal/mol)
1	C1-C2-C3-O4 -64°; C2-C3-O4-H18 166°; C2-C3-C5-C6 -169°; C5-C6-C7-O8 -16°; C6-C7-C9-C10 -177°; hydrogen bond O4-H···O8 2.01 Å	0.00
2	C1-C2-C3-O4 -173°; C2-C3-O4-H18 167°; C2-C3-C5-C6 -167°; C5-C6-C7-O8 -18°; C6-C7-C9-C10 -177°; hydrogen bond O4-H···O8 2.05 Å	0.28
3	C1-C2-C3-O4 -59°; C2-C3-O4-H18 -66°; C2-C3-C5-C6 90°; C5-C6-C7-O8 -7°; C6-C7-C9-C10 -177°; hydrogen bond O4-H···O8 1.82 Å	0.91
4	C1-C2-C3-O4 -173°; C2-C3-O4-H18 -63°; C2-C3-C5-C6 86°; C5-C6-C7-O8 -5°; C6-C7-C9-C10 -176°; hydrogen bond O4-H···O8 1.84 Å	1.34
5	C1-C2-C3-O4 -176°; C2-C3-O4-H18 173°; C2-C3-C5-C6 -105°; C5-C6-C7-O8 10°; C6-C7-C9-C10 178°	1.35

CC[C@H](O)/C=C/C(=O)CCl

conformer	shape	relative energy (kcal/mol)
1	C1-C2-C3-O4 -63°; C2-C3-O4-H17 173°; C2-C3-C5-C6 109°; C5-C6-C7-O8 -6°; C6-C7-C9-Cl10 -52°	0.00
2	C1-C2-C3-O4 -174°; C2-C3-O4-H17 -178°; C2-C3-C5-C6 -115°; C5-C6-C7-O8 2°; C6-C7-C9-Cl10 54°	0.37
3	C1-C2-C3-O4 -59°; C2-C3-O4-H17 -58°; C2-C3-C5-C6 130°; C5-C6-C7-O8 5°; C6-C7-C9-Cl10 51°	0.52
4	C1-C2-C3-O4 61°; C2-C3-O4-H17 174°; C2-C3-C5-C6 115°; C5-C6-C7-O8 176°; C6-C7-C9-Cl10 -70°	0.60
5	C1-C2-C3-O4 64°; C2-C3-O4-H17 -60°; C2-C3-C5-C6 133°; C5-C6-C7-O8 6°; C6-C7-C9-Cl10 51°	0.72

CC[C@H](O)/C=C\C(=O)CCl

conformer	shape	relative energy (kcal/mol)
1	C1-C2-C3-O4 -64°; C2-C3-O4-H17 167°; C2-C3-C5-C6 -167°; C5-C6-C7-O8 -18°; C6-C7-C9-Cl10 -49°; hydrogen bond O4-H···O8 2.01 Å	0.00
2	C1-C2-C3-O4 -174°; C2-C3-O4-H17 168°; C2-C3-C5-C6 -165°; C5-C6-C7-O8 -20°; C6-C7-C9-Cl10 -50°; hydrogen bond O4-H···O8 2.05 Å	0.27
3	C1-C2-C3-O4 -62°; C2-C3-O4-H17 167°; C2-C3-C5-C6 -170°; C5-C6-C7-O8 -16°; C6-C7-C9-Cl10 59°; hydrogen bond O4-H···O8 2.00 Å	0.28
4	C1-C2-C3-O4 55°; C2-C3-O4-H17 166°; C2-C3-C5-C6 -169°; C5-C6-C7-O8 -15°; C6-C7-C9-Cl10 -55°; hydrogen bond O4-H···O8 1.97 Å	0.74
5	C1-C2-C3-O4 -64°; C2-C3-O4-H17 167°; C2-C3-C5-C6 -93°; C5-C6-C7-O8 15°; C6-C7-C9-Cl10 52°	1.10